**Conformers (computed, isolated molecules, atoms numbered as in the SMILES, hydrogens last, ±0.4 kJ/mol)**

**C=C[C@H](COC)O/C=C\Cl**

| conformer | shape | energy above the lowest (kJ/mol) |
| --- | --- | --- |
| 1 | C1-C2-C3-C4 119°; C2-C3-C4-O5 170°; C3-C4-O5-C6 176°; C2-C3-O7-C8 -155°; C3-O7-C8-C9 178° | 0.0 |
| 2 | C1-C2-C3-C4 -118°; C2-C3-C4-O5 66°; C3-C4-O5-C6 -178°; C2-C3-O7-C8 -67°; C3-O7-C8-C9 -172° | 3.1 |
| 3 | C1-C2-C3-C4 -115°; C2-C3-C4-O5 173°; C3-C4-O5-C6 94°; C2-C3-O7-C8 -69°; C3-O7-C8-C9 -175° | 3.3 |
| 4 | C1-C2-C3-C4 -119°; C2-C3-C4-O5 -51°; C3-C4-O5-C6 -89°; C2-C3-O7-C8 -66°; C3-O7-C8-C9 176° | 4.0 |
| 5 | C1-C2-C3-C4 -119°; C2-C3-C4-O5 -50°; C3-C4-O5-C6 -174°; C2-C3-O7-C8 -64°; C3-O7-C8-C9 -167° | 5.0 |

**C=C[C@H](COC)O/C=C/N**

| conformer | shape | energy above the lowest (kJ/mol) |
| --- | --- | --- |
| 1 | C1-C2-C3-C4 112°; C2-C3-C4-O5 58°; C3-C4-O5-C6 179°; C2-C3-O7-C8 -81°; C3-O7-C8-C9 -145° | 0.0 |
| 2 | C1-C2-C3-C4 -115°; C2-C3-C4-O5 67°; C3-C4-O5-C6 -178°; C2-C3-O7-C8 -66°; C3-O7-C8-C9 143° | 0.3 |
| 3 | C1-C2-C3-C4 -118°; C2-C3-C4-O5 168°; C3-C4-O5-C6 176°; C2-C3-O7-C8 -73°; C3-O7-C8-C9 -136° | 1.2 |
| 4 | C1-C2-C3-C4 -104°; C2-C3-C4-O5 -53°; C3-C4-O5-C6 -178°; C2-C3-O7-C8 -73°; C3-O7-C8-C9 -2° | 2.3 |
| 5 | C1-C2-C3-C4 110°; C2-C3-C4-O5 170°; C3-C4-O5-C6 -79°; C2-C3-O7-C8 -84°; C3-O7-C8-C9 14° | 4.8 |

**C=C[C@H](COC)O/C=C\N**

| conformer | shape | energy above the lowest (kJ/mol) |
| --- | --- | --- |
| 1 | C1-C2-C3-C4 -122°; C2-C3-C4-O5 172°; C3-C4-O5-C6 176°; C2-C3-O7-C8 -86°; C3-O7-C8-C9 -82°; hydrogen bond N10-H···O5 2.27 Å | 0.0 |
| 2 | C1-C2-C3-C4 125°; C2-C3-C4-O5 67°; C3-C4-O5-C6 -179°; C2-C3-O7-C8 -160°; C3-O7-C8-C9 -143° | 1.2 |
| 3 | C1-C2-C3-C4 -116°; C2-C3-C4-O5 164°; C3-C4-O5-C6 78°; C2-C3-O7-C8 -72°; C3-O7-C8-C9 -162° | 4.8 |
| 4 | C1-C2-C3-C4 -118°; C2-C3-C4-O5 -49°; C3-C4-O5-C6 -83°; C2-C3-O7-C8 -68°; C3-O7-C8-C9 -159° | 4.9 |
| 5 | C1-C2-C3-C4 -108°; C2-C3-C4-O5 72°; C3-C4-O5-C6 180°; C2-C3-O7-C8 -162°; C3-O7-C8-C9 -153° | 5.8 |